Computed positions (Å), relaxed positions (Å), forces (eV/Å, ±0.009) and work on the way back, half of force times distance (eV), a distorted molecule. Atoms in the order of the SMILES, hydrogens last

**C=C/C=C/C=C/OC**

{"atoms": ["C", "C", "C", "C", "C", "C", "O", "C", "H", "H", "H", "H", "H", "H", "H", "H", "H", "H"],
 "positions": [[-2.167, 2.656, -2.16], [-1.986, 1.673, -1.451], [-0.815, 1.166, -0.892], [-0.786, -0.203, -0.367], [0.463, -0.506, 0.617], [0.392, -1.775, 1.213], [1.538, -2.364, 1.655], [2.835, -1.75, 1.474], [-3.123, 2.969, -2.597], [-1.345, 3.172, -2.61], [-2.982, 1.125, -1.138], [0.085, 1.43, -1.142], [-1.67, -0.543, 0.154], [1.178, -0.065, 0.15], [-0.576, -2.156, 1.508], [3.506, -2.273, 1.876], [2.692, -0.849, 1.775], [2.843, -1.899, 0.579]],
 "relaxed_positions": [[-2.175, 2.658, -2.155], [-2.103, 1.584, -1.357], [-0.866, 1.036, -0.843], [-0.808, -0.048, -0.045], [0.419, -0.606, 0.478], [0.41, -1.693, 1.269], [1.467, -2.315, 1.827], [2.735, -1.75, 1.549], [-3.123, 3.03, -2.513], [-1.282, 3.186, -2.461], [-3.017, 1.076, -1.066], [0.054, 1.538, -1.126], [-1.734, -0.542, 0.23], [1.346, -0.116, 0.214], [-0.514, -2.188, 1.538], [3.462, -2.363, 2.071], [2.788, -0.723, 1.912], [2.94, -1.766, 0.477]],
 "forces": [[-1.256, 6.922, -6.125], [-3.309, -6.859, 5.174], [-3.045, -7.265, 1.989], [1.394, 4.499, 3.902], [-7.709, -4.955, -1.046], [3.101, 3.754, -0.809], [-2.037, -2.114, 2.279], [-6.808, -0.337, 3.355], [0.242, -0.256, 0.569], [0.561, 0.548, 0.072], [2.118, 0.732, -0.364], [4.879, 2.54, -1.332], [-0.745, -0.483, -0.875], [5.54, 2.377, -1.717], [0.39, -0.72, -0.001], [4.904, -4.032, 3.913], [0.169, 5.886, 1.711], [1.61, -0.239, -10.694]],
 "work": [[-0.003], [0.742], [0.599], [0.962], [0.49], [0.159], [0.217], [0.466], [0.016], [0.027], [-0.068], [0.051], [-0.01], [0.35], [0.024], [0.455], [0.496], [0.608]]}

Sum of the work: 5.579 eV. Energy above the relaxed shape: 5.563 eV